Computed geometry of C=C(/C=C\OC)CCl, C6H9ClO (gas phase, Å, at the energy minimum)

Rotational constants (GHz): 2.124, 1.375, 0.921

17
C=C(/C=C\OC)CCl C6H9ClO
C 2.3503 0.3913 -1.5120
H 2.8756 -0.3612 -2.0824
C -2.2921 -0.2210 1.5913
C 0.7486 -1.3248 -0.8225
H 0.5608 -1.7027 0.1753
C 1.2461 0.0871 -0.8124
H 0.8405 2.1429 -0.2609
C -0.4633 0.9752 0.8104
C 0.5308 1.1235 -0.0746
H -2.5063 -1.1854 2.0390
H 1.4450 -1.9684 -1.3491
Cl -0.8162 -1.4574 -1.6972
H -2.5062 0.5722 2.3107
O -0.9153 -0.2247 1.2465
H 2.7464 1.3972 -1.5231
H -2.9063 -0.0857 0.7011
H -0.9384 1.8419 1.2598